Computed conformers (gas phase, atoms numbered as in the SMILES, hydrogens last, ±0.4 kJ/mol)

Cc1cc(C(=O)N[C@@H]2CCNCC[C@@H](N)C2)ccc1[C@@H](C)CF

conformer: shape | ΔE (kJ/mol)
- 1: C3-C4-C5-O6 -160°; C4-C5-N7-C8 171°; C5-N7-C8-C9 -85°; C13-C14-N15-H40 -50°; C18-C19-C20-C21 -41° | 0.00
- 2: C3-C4-C5-O6 -21°; C4-C5-N7-C8 -178°; C5-N7-C8-C9 -75°; C13-C14-N15-H40 177°; C18-C19-C20-C21 -48° | 3.13
- 3: C3-C4-C5-O6 -163°; C4-C5-N7-C8 -179°; C5-N7-C8-C9 -124°; C13-C14-N15-H40 -170°; C18-C19-C20-C21 104° | 3.64
- 4: C3-C4-C5-O6 -23°; C4-C5-N7-C8 -177°; C5-N7-C8-C9 -79°; C13-C14-N15-H40 -62°; C18-C19-C20-C21 -47° | 4.70
- 5: C3-C4-C5-O6 -22°; C4-C5-N7-C8 -179°; C5-N7-C8-C9 -78°; C13-C14-N15-H40 66°; C18-C19-C20-C21 -55° | 5.39

Cc1cc(C(=O)N[C@@H]2CCNCC[C@@H](N)C2)ccc1[C@H](C)CF

- 1: C3-C4-C5-O6 171°; C4-C5-N7-C8 -172°; C5-N7-C8-C9 -73°; C13-C14-N15-H40 68°; C18-C19-C20-C21 36° | 0.00
- 2: C3-C4-C5-O6 4°; C4-C5-N7-C8 180°; C5-N7-C8-C9 -73°; C13-C14-N15-H40 61°; C18-C19-C20-C21 88° | 0.73
- 3: C3-C4-C5-O6 -22°; C4-C5-N7-C8 -176°; C5-N7-C8-C9 -153°; C13-C14-N15-H40 61°; C18-C19-C20-C21 37° | 3.71
- 4: C3-C4-C5-O6 -162°; C4-C5-N7-C8 177°; C5-N7-C8-C9 73°; C13-C14-N15-H40 -172°; C18-C19-C20-C21 45° | 7.46
- 5: C3-C4-C5-O6 157°; C4-C5-N7-C8 -172°; C5-N7-C8-C9 -157°; C13-C14-N15-H40 65°; C18-C19-C20-C21 36° | 10.23

Cc1cc(C(=O)N[C@@H]2CCNCC[C@H](N)C2)ccc1[C@@H](C)CF

- 1: C3-C4-C5-O6 156°; C4-C5-N7-C8 -178°; C5-N7-C8-C9 -72°; C13-C14-N15-H40 -177°; C18-C19-C20-C21 -45° | 0.00
- 2: C3-C4-C5-O6 -21°; C4-C5-N7-C8 -175°; C5-N7-C8-C9 -163°; C13-C14-N15-H40 -178°; C18-C19-C20-C21 -44° | 2.20
- 3: C3-C4-C5-O6 -19°; C4-C5-N7-C8 -175°; C5-N7-C8-C9 -162°; C13-C14-N15-H40 -60°; C18-C19-C20-C21 -35° | 6.43
- 4: C3-C4-C5-O6 -158°; C4-C5-N7-C8 177°; C5-N7-C8-C9 -162°; C13-C14-N15-H40 -59°; C18-C19-C20-C21 -45° | 9.19
- 5: C3-C4-C5-O6 -156°; C4-C5-N7-C8 178°; C5-N7-C8-C9 -158°; C13-C14-N15-H40 -64°; C18-C19-C20-C21 105° | 10.55

Cc1cc(C(=O)N[C@@H]2CCNCC[C@H](N)C2)ccc1[C@H](C)CF

- 1: C3-C4-C5-O6 -18°; C4-C5-N7-C8 -174°; C5-N7-C8-C9 -156°; C13-C14-N15-H40 -63°; C18-C19-C20-C21 36° | 0.00
- 2: C3-C4-C5-O6 -17°; C4-C5-N7-C8 -176°; C5-N7-C8-C9 -71°; C13-C14-N15-H40 57°; C18-C19-C20-C21 50° | 1.01
- 3: C3-C4-C5-O6 180°; C4-C5-N7-C8 -175°; C5-N7-C8-C9 -77°; C13-C14-N15-H40 79°; C18-C19-C20-C21 38°; hydrogen bond N7-H···N15 2.16 Å | 3.72
- 4: C3-C4-C5-O6 161°; C4-C5-N7-C8 179°; C5-N7-C8-C9 58°; C13-C14-N15-H40 180°; C18-C19-C20-C21 44° | 6.56
- 5: C3-C4-C5-O6 23°; C4-C5-N7-C8 176°; C5-N7-C8-C9 -163°; C13-C14-N15-H40 -178°; C18-C19-C20-C21 -104° | 12.17